# Reaction enthalpies from bond strengths, calculated (isolated molecules, 298.15 K, bond dissociation enthalpies in kJ/mol, from a machine-learned potential, ±1.8 kJ/mol)

CC(S)CBr + OO -> OC(S)CBr + CO: ΔH -198.8 kJ/mol
  broken: C-C in CC(S)CBr 342.7, O-O in OO 209.5
  formed: C-O in OC(S)CBr 366.9, C-O in CO 384.1